Conformers (computed, gas phase, atoms numbered as in the SMILES, hydrogens last, ±0.4 kJ/mol)

C=C(/C=C/CCO)CC

conformer	shape	ΔE (kJ/mol)
1	C1-C2-C3-C4 176°; C3-C4-C5-C6 -107°; C4-C5-C6-O7 63°; C5-C6-O7-H18 -48°; C1-C2-C8-C9 103°	0.0
2	C1-C2-C3-C4 -177°; C3-C4-C5-C6 -107°; C4-C5-C6-O7 63°; C5-C6-O7-H18 -49°; C1-C2-C8-C9 -103°	0.1
3	C1-C2-C3-C4 179°; C3-C4-C5-C6 -116°; C4-C5-C6-O7 -179°; C5-C6-O7-H18 62°; C1-C2-C8-C9 -1°	5.7
4	C1-C2-C3-C4 180°; C3-C4-C5-C6 -125°; C4-C5-C6-O7 -62°; C5-C6-O7-H18 -67°; C1-C2-C8-C9 0°	5.7
5	C1-C2-C3-C4 177°; C3-C4-C5-C6 -14°; C4-C5-C6-O7 -66°; C5-C6-O7-H18 51°; C1-C2-C8-C9 103°	6.2

C=C(/C=C\CCO)CC

conformer	shape	ΔE (kJ/mol)
1	C1-C2-C3-C4 47°; C3-C4-C5-C6 -111°; C4-C5-C6-O7 61°; C5-C6-O7-H18 -55°; C1-C2-C8-C9 -115°	0.0
2	C1-C2-C3-C4 -50°; C3-C4-C5-C6 -117°; C4-C5-C6-O7 65°; C5-C6-O7-H18 -47°; C1-C2-C8-C9 120°	1.3
3	C1-C2-C3-C4 178°; C3-C4-C5-C6 -99°; C4-C5-C6-O7 63°; C5-C6-O7-H18 -55°; C1-C2-C8-C9 -1°	1.7
4	C1-C2-C3-C4 50°; C3-C4-C5-C6 -113°; C4-C5-C6-O7 -62°; C5-C6-O7-H18 179°; C1-C2-C8-C9 -115°	6.6
5	C1-C2-C3-C4 50°; C3-C4-C5-C6 -108°; C4-C5-C6-O7 -174°; C5-C6-O7-H18 -61°; C1-C2-C8-C9 2°	6.8

C=C(/C=C\CCO)CC(=O)O

conformer	shape	ΔE (kJ/mol)
1	C1-C2-C3-C4 48°; C3-C4-C5-C6 114°; C4-C5-C6-O7 -74°; C5-C6-O7-H20 44°; C1-C2-C8-C9 -121°; hydrogen bond O7-H···O10 2.03 Å	0.0
2	C1-C2-C3-C4 -170°; C3-C4-C5-C6 -124°; C4-C5-C6-O7 74°; C5-C6-O7-H20 -51°; C1-C2-C8-C9 -118°	2.4
3	C1-C2-C3-C4 -167°; C3-C4-C5-C6 89°; C4-C5-C6-O7 -63°; C5-C6-O7-H20 60°; C1-C2-C8-C9 -112°	5.9
4	C1-C2-C3-C4 51°; C3-C4-C5-C6 118°; C4-C5-C6-O7 -61°; C5-C6-O7-H20 -27°; C1-C2-C8-C9 -130°	7.3
5	C1-C2-C3-C4 -55°; C3-C4-C5-C6 -115°; C4-C5-C6-O7 63°; C5-C6-O7-H20 -52°; C1-C2-C8-C9 -116°	8.2